Conformers of CS[C@@H]1[C@@H](Cl)[C@@H]([N+](=O)[O-])N[C@@H]1/N=C/C1CCCC1, calculated (isolated molecules, atoms numbered as in the SMILES, hydrogens last, ±0.4 kJ/mol):

{"conformer": "1", "shape": "C1-S2-C3-C4 -96°; C4-C6-N7-O8 -111°; N10-C11-N12-C13 127°; N12-C13-C14-C15 -4°", "energy_above_the_lowest_kj_per_mol": 0.0}
{"conformer": "2", "shape": "C1-S2-C3-C4 -95°; C4-C6-N7-O8 -109°; N10-C11-N12-C13 133°; N12-C13-C14-C15 1°", "energy_above_the_lowest_kj_per_mol": 3.1}
{"conformer": "3", "shape": "C1-S2-C3-C4 -96°; C4-C6-N7-O8 68°; N10-C11-N12-C13 134°; N12-C13-C14-C15 124°", "energy_above_the_lowest_kj_per_mol": 5.3}
{"conformer": "4", "shape": "C1-S2-C3-C4 36°; C4-C6-N7-O8 69°; N10-C11-N12-C13 136°; N12-C13-C14-C15 10°", "energy_above_the_lowest_kj_per_mol": 5.8}
{"conformer": "5", "shape": "C1-S2-C3-C4 36°; C4-C6-N7-O8 69°; N10-C11-N12-C13 137°; N12-C13-C14-C15 120°", "energy_above_the_lowest_kj_per_mol": 6.7}